**Computed bond strengths (isolated molecules, 298.15 K, ±0.5 kcal/mol)**

**COC(=O)CC=C=COc1ccccc1**

bond: radicals formed; bond dissociation enthalpy (kcal/mol)
C-H: COC(=O)CC=C=COc1[c]cccc1 + hydrogen atom ([H]); 114.8
C-H: COC(=O)CC=C=COc1cc[c]cc1 + hydrogen atom ([H]); 113.6
C-H: COC(=O)CC=C=COc1c[c]ccc1 + hydrogen atom ([H]); 112.6
C-O: methoxy radical (C[O]) + O=[C]CC=C=COc1ccccc1; 99.6
C-H: [CH2]OC(=O)CC=C=COc1ccccc1 + hydrogen atom ([H]); 99.6
C-H: COC(=O)CC=C=[C]Oc1ccccc1 + hydrogen atom ([H]); 94.7
C-H: COC(=O)C[C]=C=COc1ccccc1 + hydrogen atom ([H]); 87.5
C-O: methyl radical ([CH3]) + [O]C(=O)CC=C=COc1ccccc1; 87.4
C-H: COC(=O)[CH]C=C=COc1ccccc1 + hydrogen atom ([H]); 82.3
C-C: CO[C]=O + [CH2]C=C=COc1ccccc1; 79.6
C-O: COC(=O)CC=C=C[O] + phenyl radical ([c]1ccccc1); 78.3
C-C: [CH2]C(=O)OC + [CH]=C=COc1ccccc1; 72.7
C-O: [CH]=C=CCC(=O)OC + phenoxy radical ([O]c1ccccc1); 53.4

**COCC=C=CC1CCC1**

C-H: COCC=C=CC1[CH]CC1 + hydrogen atom ([H]); 101.0
C-H: COCC=C=CC1C[CH]C1 + hydrogen atom ([H]); 100.3
C-H: [CH2]OCC=C=CC1CCC1 + hydrogen atom ([H]); 96.2
C-H: COC[C]=C=CC1CCC1 + hydrogen atom ([H]); 89.1
C-H: COCC=C=[C]C1CCC1 + hydrogen atom ([H]); 88.0
C-H: COCC=C=C[C]1CCC1 + hydrogen atom ([H]); 86.6
C-H: CO[CH]C=C=CC1CCC1 + hydrogen atom ([H]); 84.5
C-O: methyl radical ([CH3]) + [O]CC=C=CC1CCC1; 84.1
C-C: [CH]=C=CCOC + [CH]1CCC1; 81.3
C-C: [CH2]OC + [CH]=C=CC1CCC1; 75.4
C-O: methoxy radical (C[O]) + [CH2]C=C=CC1CCC1; 72.8

**COCC=C=CCC=O**

C-H: [CH2]OCC=C=CCC=O + hydrogen atom ([H]); 96.5
C-H: COCC=C=CC[C]=O + hydrogen atom ([H]); 89.4
C-H: COC[C]=C=CCC=O + hydrogen atom ([H]); 89.2
C-H: COCC=C=[C]CC=O + hydrogen atom ([H]); 89.1
C-O: methyl radical ([CH3]) + [O]CC=C=CCC=O; 83.9
C-H: CO[CH]C=C=CCC=O + hydrogen atom ([H]); 83.2
C-H: COCC=C=C[CH]C=O + hydrogen atom ([H]); 80.7
C-C: [CH2]OC + [CH]=C=CCC=O; 75.2
C-O: methoxy radical (C[O]) + [CH2]C=C=CCC=O; 72.6
C-C: [CH]=C=CCOC + [CH2]C=O; 72.2
C-C: [CH2]C=C=CCOC + formyl radical ([CH]=O); 70.3

**COCC=C=CCP(C)C**

C-H: [CH2]P(C)CC=C=CCOC + hydrogen atom ([H]); 96.9
C-H: [CH2]OCC=C=CCP(C)C + hydrogen atom ([H]); 96.5
C-H: COC[C]=C=CCP(C)C + hydrogen atom ([H]); 88.9
C-H: COCC=C=[C]CP(C)C + hydrogen atom ([H]); 88.1
C-H: COCC=C=C[CH]P(C)C + hydrogen atom ([H]); 87.1
C-H: CO[CH]C=C=CCP(C)C + hydrogen atom ([H]); 84.2
C-O: methyl radical ([CH3]) + CP(C)CC=C=CC[O]; 84.1
C-C: [CH]=C=CCOC + [CH2]P(C)C; 75.6
C-C: [CH2]OC + [CH]=C=CCP(C)C; 75.1
C-P: COCC=C=CC[P]C + methyl radical ([CH3]); 74.3
C-O: methoxy radical (C[O]) + [CH2]C=C=CCP(C)C; 72.7
C-P: [CH2]C=C=CCOC + C[P]C; 61.4